## Computed tautomeric equilibria (gas phase, 298.15 K, ±0.9 to 3 kJ/mol)

| tautomer A | tautomer B | ΔH (A to B) (kJ/mol) | ΔG (A to B) (kJ/mol) |
| --- | --- | --- | --- |
| COC(=O)C=C(O)C[Si](C)(C)C | COC(O)=CC(O)=C[Si](C)(C)C | 128.8 | 128.4 |
| COC(=O)C=C(O)C[Si](C)(C)C | COC(=O)CC(O)=C[Si](C)(C)C | 44.3 | 42.2 |
| COC(=O)C=C(O)C[Si](C)(C)C | COC(=O)CC(=O)C[Si](C)(C)C | 7.0 | 5.0 |
| NC(=O)C1CC2CCCC1C2 | NC(O)=C1CC2CCCC1C2 | 94.9 | 94.4 |
| NC(=O)C1CC2CCCC1C2 | N=C(O)C1CC2CCCC1C2 | 50.7 | 53.8 |
| CCNC(=O)OCOC | CCN=C(O)OCOC | 84.1 | 84.2 |
| CC(=O)NCC(=O)Nc1cccc(C(F)(F)F)c1 | CC(=O)NC=C(O)Nc1cccc(C(F)(F)F)c1 | 89.2 | 91.2 |
| CC(=O)NCC(=O)Nc1cccc(C(F)(F)F)c1 | CC(O)=NC=C(O)Nc1cccc(C(F)(F)F)c1 | 138.9 | 140.0 |
| CC(=O)NCC(=O)Nc1cccc(C(F)(F)F)c1 | C=C(O)NC=C(O)Nc1cccc(C(F)(F)F)c1 | 206.8 | 206.2 |
| CC(=O)NCC(=O)Nc1cccc(C(F)(F)F)c1 | CC(O)=NCC(=O)Nc1cccc(C(F)(F)F)c1 | 52.3 | 50.6 |
| Nc1ccc(CC(=O)S)cc1 | Nc1ccc(C=C(O)S)cc1 | 69.3 | 69.1 |
| Nc1ccc(CC(=O)S)cc1 | Nc1ccc(CC(O)=S)cc1 | 17.8 | 19.4 |
| COC(=O)c1cccc(C(=O)OC[N+](=O)[O-])c1 | COC(=O)c1cccc(C(=O)OC=[N+]([O-])O)c1 | 66.5 | 63.5 |
| C#Cc1c[nH]c(C(C)(C)C)n1 | C#Cc1cnc(C(C)(C)C)[nH]1 | -3.1 | -3.5 |
| CC(=O)S | C=C(O)S | 80.1 | 83.0 |
| CC(=O)S | CC(O)=S | 16.7 | 19.7 |